**Computed enthalpies of isomers (isolated molecules, 298.15 K)**

C4H7FN2 (±1.4 kJ/mol):

| isomer | ΔH relative to the lowest isomer listed (kJ/mol) |
| --- | --- |
| N#CC[C@@H](N)CF | 0.0 |
| N#C[C@@H](N)CCF | 8.0 |
| F[C@@H]1C[C@@H]2N[C@@H]2N1 | 66.0 |

C9H16O2 (±0.9 kJ/mol):

| isomer | ΔH relative to the lowest isomer listed (kJ/mol) |
| --- | --- |
| C/C(O)=C/C(=O)CC(C)(C)C | 0.0 |
| C/C(O)=C\C(=O)CC(C)(C)C | 44.7 |

C5H13OP (±1.4 kJ/mol):

| isomer | ΔH relative to the lowest isomer listed (kJ/mol) |
| --- | --- |
| CCCP(C)(C)=O | 0.0 |
| CP(C)CCCO | 161.5 |
| C[C@@H](CO)P(C)C | 162.9 |
| CC(C)(C)[P@@H]CO | 195.7 |
| COC[P@@H]C(C)C | 237.5 |

C12H21NO3S (±1.1 kJ/mol):

| isomer | ΔH relative to the lowest isomer listed (kJ/mol) |
| --- | --- |
| CS(=O)(=O)[C@@H]1CCC[C@]23NCC[C@@]2(O)CC[C@@H]13 | 0.0 |
| CS(=O)(=O)[C@@H]1CCC[C@@]23NCC[C@]2(O)CC[C@@H]13 | 4.2 |
| CS(=O)(=O)[C@@H]1CCC[C@]23NCC[C@]2(O)CC[C@@H]13 | 141.1 |
| CS(=O)(=O)[C@@H]1CCC[C@@]23NCC[C@@]2(O)CC[C@H]13 | 146.2 |

C6H6ClNO (±0.8 kJ/mol):

| isomer | ΔH relative to the lowest isomer listed (kJ/mol) |
| --- | --- |
| N#CCC(=O)/C=C/CCl | 0.0 |
| N#CCC(=O)/C=C\CCl | 5.1 |

C12H8N2 (±3 kJ/mol):

| isomer | ΔH relative to the lowest isomer listed (kJ/mol) |
| --- | --- |
| c1ccc2nc3cccnc3cc2c1 | 0.0 |
| C#Cc1nccc(-c2ccccc2)n1 | 194.5 |
| C#CC[C@@H](C#N)c1ccc(C#N)cc1 | 234.1 |